**Geometry, computed (isolated molecules, Å, at the energy minimum)**

24
C10H11ClN2
H 1.058 -0.779 -2.168
H -0.357 -1.134 1.854
C -1.143 1.151 -0.876
Cl 4.270 -2.339 1.095
C 2.489 -1.466 -0.736
C -1.146 -0.360 -0.639
H -1.467 -0.833 -1.567
C -1.514 1.667 1.517
C 1.232 -1.022 -1.127
H 1.877 -1.931 2.567
H -0.654 2.994 0.160
C 2.706 -1.786 0.598
H -3.156 1.363 -0.622
C 0.438 -1.226 1.125
H 3.291 -1.568 -1.452
H -0.431 1.374 -1.674
C 0.191 -0.893 -0.206
N -2.462 1.545 -1.338
C 1.690 -1.673 1.535
H 0.368 1.633 0.624
N -2.229 1.416 2.391
C -0.651 1.924 0.366
H -2.498 2.535 -1.544
H -1.898 -0.592 0.119
SMILES: N#CC[C@H](N)Cc1ccc(Cl)cc1

22
C9H10N2O
C 0.922 -0.295 3.072
H -1.867 2.026 -0.983
N 0.930 3.345 -0.277
H -1.702 -1.512 -3.530
C -1.025 1.609 -0.436
C -0.955 -1.313 -2.768
H 1.545 0.363 -0.923
H 2.166 0.988 1.691
C 0.051 2.596 -0.341
C 0.712 -0.279 -0.631
C 1.414 0.233 1.833
C -0.573 0.344 -1.141
H -1.349 1.369 0.579
O -0.171 -1.275 1.389
C -0.031 -1.198 2.741
H -0.931 -2.160 -2.081
C 0.725 -0.396 0.850
H 0.018 -1.234 -3.255
H 0.867 -1.254 -1.088
H -0.668 -1.844 3.315
H 1.236 -0.035 4.066
N -1.313 -0.079 -2.080
SMILES: C/N=C(/CC#N)Cc1ccco1